# Calculated geometry (gas phase, Å, at the energy minimum)

## COCC(=O)/C=C(/O)CC#N, C7H9NO3

Rotational constants (GHz): 3.122, 0.462, 0.406

20
COCC(=O)/C=C(/O)CC#N C7H9NO3
C 0.5034 1.6665 3.3411
O 0.4851 1.1566 2.0258
C -0.4101 0.0831 1.9073
C -0.4633 -0.4592 0.4915
O -1.1720 -1.4361 0.2875
C 0.3187 0.2195 -0.5295
C 0.3222 -0.1665 -1.8204
O 1.0726 0.5281 -2.6907
C -0.4771 -1.3424 -2.3432
C -0.2875 -1.5186 -3.7804
N -0.0722 -1.5755 -4.9154
H 0.8111 0.8982 4.0559
H -0.4829 2.0407 3.6296
H 1.2182 2.4831 3.3608
H -1.4295 0.3848 2.1768
H -0.1282 -0.7465 2.5653
H 0.9184 1.0683 -0.2432
H 0.9962 0.1656 -3.5815
H -0.1898 -2.2503 -1.8158
H -1.5333 -1.1992 -2.1216

## O=C(O)c1c(CC(F)F)ccc2c1CCCN2, C12H13F2NO2

Rotational constants (GHz): 0.836, 0.305, 0.242

30
O=C(O)c1c(CC(F)F)ccc2c1CCCN2 C12H13F2NO2
O -0.3646 3.0197 -0.2861
C -0.8324 1.9331 -0.5234
O -2.1072 1.7825 -0.9339
C -0.0852 0.6467 -0.4362
C 1.1422 0.5607 -1.1025
C 1.7319 1.6954 -1.8977
C 2.6338 2.5767 -1.0673
F 3.1090 3.5910 -1.8416
F 3.7190 1.8664 -0.6471
C 1.8397 -0.6436 -1.0171
C 1.3491 -1.7025 -0.2803
C 0.1298 -1.6029 0.3977
C -0.6135 -0.4166 0.3123
C -1.9301 -0.2992 1.0503
C -2.0724 -1.3588 2.1360
C -1.6900 -2.7170 1.5813
N -0.2957 -2.6663 1.1863
H -2.4854 2.6719 -0.9527
H 0.9660 2.3360 -2.3297
H 2.3390 1.3003 -2.7127
H 2.1468 3.0068 -0.1967
H 2.7868 -0.7411 -1.5298
H 1.9163 -2.6222 -0.2111
H -2.7513 -0.3946 0.3376
H -2.0225 0.6944 1.4898
H -1.4171 -1.1304 2.9778
H -3.0977 -1.3780 2.5037
H -1.8021 -3.4935 2.3359
H -2.3470 -2.9654 0.7376
H 0.1050 -3.5497 0.9198

## CN(C)c1c(N[C@@H]2CCc3ccncc32)ccc2nncnc12, C17H18N6

Rotational constants (GHz): 0.641, 0.134, 0.120

41
CN(C)c1c(N[C@@H]2CCc3ccncc32)ccc2nncnc12 C17H18N6
C -0.2248 3.3059 -0.3542
N -0.1125 1.9999 -0.9994
C -0.4444 2.0590 -2.4205
C 1.1180 1.3355 -0.7150
C 1.0526 0.1970 0.0901
N -0.1628 -0.1743 0.5878
C -0.4549 -1.4876 1.1064
C -0.4484 -2.6393 0.0738
C -1.4504 -3.6705 0.6201
C -2.4191 -2.8097 1.3865
C -3.7054 -3.0678 1.8304
C -4.3620 -2.0514 2.5219
N -3.8325 -0.8533 2.7859
C -2.5851 -0.6223 2.3601
C -1.8545 -1.5696 1.6605
C 2.2407 -0.5324 0.4066
C 3.4569 -0.1257 -0.0532
C 3.5506 1.0369 -0.8564
N 4.7686 1.4186 -1.2945
N 4.8669 2.4936 -2.0317
C 3.7250 3.1723 -2.3147
N 2.4995 2.8843 -1.9432
C 2.3778 1.7671 -1.1805
H 0.4523 4.0460 -0.7908
H -1.2501 3.6606 -0.4562
H -0.0003 3.2011 0.7059
H -0.3719 1.0595 -2.8463
H -1.4742 2.4014 -2.5202
H 0.2101 2.7321 -2.9797
H -0.9200 0.3450 0.1601
H 0.2540 -1.7090 1.9110
H -0.8177 -2.2351 -0.8707
H 0.5444 -3.0499 -0.0998
H -1.9281 -4.2582 -0.1615
H -0.9595 -4.3693 1.3019
H -4.2002 -4.0111 1.6460
H -5.3722 -2.2060 2.8785
H -2.1713 0.3540 2.5815
H 2.1692 -1.4183 1.0203
H 4.3652 -0.6638 0.1762
H 3.8702 4.0544 -2.9232

## C#Cc1cc(C(=O)O)on1, C6H3NO3

Rotational constants (GHz): 4.481, 0.746, 0.639

13
C#Cc1cc(C(=O)O)on1 C6H3NO3
C 3.3600 1.0690 1.4862
C 2.2416 0.7255 1.2003
C 0.9343 0.3194 0.8143
C 0.4423 0.1043 -0.5010
C -0.8435 -0.2640 -0.2907
C -1.8918 -0.6250 -1.2624
O -1.7026 -0.6271 -2.4494
O -3.0506 -0.9401 -0.6738
O -1.1238 -0.2773 1.0243
N 0.0044 0.0929 1.7233
H 4.3421 1.3730 1.7517
H 0.9553 0.2066 -1.4382
H -3.6676 -1.1572 -1.3846

## Nc1ccc(COC(=O)CS)cc1, C9H11NO2S

Rotational constants (GHz): 1.164, 0.386, 0.349

24
Nc1ccc(COC(=O)CS)cc1 C9H11NO2S
N 1.1187 3.2773 2.1784
C 0.4872 2.1648 1.6238
C -0.6265 2.3200 0.7950
C -1.2855 1.2070 0.2948
C -0.8590 -0.0835 0.6047
C -1.5588 -1.2720 0.0282
O -1.0413 -1.5960 -1.2888
C 0.0526 -2.3729 -1.3105
O 0.5496 -2.8865 -0.3421
C 0.5797 -2.4900 -2.7148
S 1.5520 -1.0187 -3.1444
C 0.2515 -0.2333 1.4349
C 0.9157 0.8739 1.9408
H 2.0761 3.1221 2.4456
H 1.0165 4.1246 1.6461
H -0.9780 3.3146 0.5528
H -2.1483 1.3448 -0.3447
H -1.4540 -2.1468 0.6645
H -2.6104 -1.0643 -0.1483
H -0.2314 -2.6244 -3.4244
H 1.2658 -3.3298 -2.7627
H 0.5512 -0.1449 -2.9900
H 0.6034 -1.2274 1.6734
H 1.7734 0.7412 2.5875